# Enthalpies of isomers, computed (gas phase, 298.15 K)

## C9H16O2 (±2 kJ/mol)

isomer,ΔH relative to the lowest isomer listed (kJ/mol)
CO[C@H]1CCCC[C@@H]1C(C)=O,0.0
COC[C@H](CCC=O)C1CC1,143.1

## C13H15FN2O3 (±3 kJ/mol)

isomer,ΔH relative to the lowest isomer listed (kJ/mol)
O=C(Oc1cncnc1F)[C@H]1OC[C@@H]2CCCC[C@@H]21,66.5
CC[C@H](O)Cc1cnc(F)c2c(O)cc(CO)nc12,0.0

## C8H15NO2S (±0.9 kJ/mol)

isomer,ΔH relative to the lowest isomer listed (kJ/mol)
C[S@](=O)CC(=O)/N=C\C(C)(C)C,15.9
C[S@](=O)CC(=O)/N=C/C(C)(C)C,0.0

## C13H9NO2S2 (±3 kJ/mol)

isomer,ΔH relative to the lowest isomer listed (kJ/mol)
O=S(=O)(c1ccccn1)c1cccc2sccc12,0.0
O=S(=O)(c1cccs1)c1cccc2ncccc12,15.2